Calculated proton affinities (gas phase, 298.15 K, ±0.03 eV)

CCC(=O)OCc1ccccc1

ion formed	atom	proton affinity (eV)
CCC(=[OH+])OCc1ccccc1	O	8.832
CCC(=O)[OH+]Cc1ccccc1	O	8.098

C=CC(OC(=O)Cc1ccc(OC)cc1)SC

ion formed	atom	proton affinity (eV)
C=CC(OC(=[OH+])Cc1ccc(OC)cc1)SC	O	9.060
C=CC(OC(=O)Cc1ccc(OC)cc1)[SH+]C	S	8.867
C=CC([OH+]C(=O)Cc1ccc(OC)cc1)SC	O	8.322
C=CC(OC(=O)Cc1ccc([OH+]C)cc1)SC	O	8.133

CC(=O)CCC(C(=O)O)c1ccccc1

ion formed	atom	proton affinity (eV)
CC(=O)CCC(C(O)=[OH+])c1ccccc1	O	9.233
CC(=[OH+])CCC(C(=O)O)c1ccccc1	O	9.219

O=C1CCCCC1c1ccccc1

ion formed	atom	proton affinity (eV)
[OH+]=C1CCCCC1c1ccccc1	O	9.092